One bond to hydrogen stretched or pressed, calculated positions (Å) and forces (kJ/mol/Å, ±0.9). Atoms in the order of the SMILES, hydrogens last

molecule	bond	relaxed length (Å)	length (Å)	force on H, away from its neighbour (kJ/mol/Å)	energy above the relaxed shape (kJ/mol)
O=C(CB(O)O)O/N=C/[N+](=O)[O-]	C9–H17	1.081	1.296	-409.8	54.0
C=C[C@H](Br)N/C=C/[S@@](C)=O	C9–H18	1.089	1.307	-385.8	51.5
C[C@H](Cc1ccc(F)cc1)N=O	C6–H20	1.080	1.187	-273.7	16.5

## O=C(CB(O)O)O/N=C/[N+](=O)[O-]

atom x y z Fx Fy Fz
O1 0.070 1.182 -1.037 -0.6 0.0 0.8
C2 -0.264 0.473 -0.134 4.1 -0.2 -0.2
C3 -1.643 0.290 0.407 -0.8 -0.9 0.0
B4 -2.790 0.496 -0.676 0.6 1.3 -1.2
O5 -4.018 0.014 -0.355 -1.7 0.3 -0.8
O6 -2.592 1.141 -1.848 -0.9 -1.2 1.6
O7 0.626 -0.311 0.581 -4.8 4.5 -3.6
N8 1.940 -0.135 0.153 -4.2 -16.8 17.7
C9 2.685 -0.912 0.816 -108.3 -242.0 264.6
N10 4.118 -0.877 0.523 7.0 -19.3 18.4
O11 4.541 -0.088 -0.295 -3.4 2.8 -2.8
O12 4.774 -1.688 1.167 2.3 3.7 -4.2
H13 -1.732 -0.661 0.926 0.1 0.7 -0.4
H14 -1.779 1.064 1.170 -0.1 -0.1 0.0
H15 -4.665 0.208 -1.038 1.3 -0.8 1.0
H16 -1.674 1.425 -1.942 0.5 0.5 -0.4
H17 2.346 -1.760 1.736 108.8 267.7 -290.6

## C=C[C@H](Br)N/C=C/[S@@](C)=O

atom x y z Fx Fy Fz
C1 2.204 -1.617 2.667 0.2 0.6 -1.0
C2 2.423 -0.826 1.620 -0.1 -0.8 1.3
C3 1.435 -0.649 0.528 -2.7 1.9 -2.8
Br4 2.225 -1.577 -1.108 -0.1 0.3 0.4
N5 1.136 0.695 0.281 3.4 -0.7 2.2
C6 0.124 1.091 -0.568 -1.7 -3.7 -1.5
C7 -0.729 0.286 -1.211 3.0 0.2 -0.2
S8 -1.938 1.056 -2.246 2.7 -20.4 -6.4
C9 -3.386 0.502 -1.335 -0.3 -336.9 1.1
O10 -1.834 2.517 -2.022 -5.0 2.1 6.0
H11 2.943 -1.729 3.445 0.6 0.4 1.0
H12 1.285 -2.177 2.765 -0.6 -0.9 -0.2
H13 3.353 -0.279 1.517 0.4 0.4 -0.3
H14 0.525 -1.220 0.688 0.8 -0.2 0.4
H15 1.887 1.350 0.412 -0.6 -0.5 -0.1
H16 0.010 2.161 -0.686 0.2 3.0 0.1
H17 -0.671 -0.793 -1.242 -1.0 1.7 0.8
H18 -3.408 -0.805 -1.320 4.8 385.7 -4.9
H19 -3.326 0.906 -0.327 0.5 -15.7 6.8
H20 -4.260 0.886 -1.855 -4.2 -16.7 -2.7

## C[C@H](Cc1ccc(F)cc1)N=O

atom x y z Fx Fy Fz
C1 0.196 1.744 -1.646 1.2 0.3 -2.7
C2 1.337 0.846 -1.205 -0.2 0.6 2.1
C3 1.307 0.536 0.295 0.3 0.1 1.1
C4 0.103 -0.280 0.679 1.4 -0.5 -0.2
C5 -0.998 0.307 1.298 -7.3 5.0 3.8
C6 -2.122 -0.443 1.632 -199.6 108.5 114.4
C7 -2.124 -1.792 1.333 -11.6 0.5 4.7
F8 -3.201 -2.527 1.653 0.2 -1.0 -0.5
C9 -1.051 -2.413 0.719 0.6 4.0 0.7
C10 0.061 -1.646 0.397 0.4 -1.8 -0.4
N11 2.601 1.594 -1.443 0.3 -0.6 -0.7
O12 3.386 1.006 -2.148 -0.1 0.5 0.1
H13 0.238 2.695 -1.114 -0.4 -0.5 -0.2
H14 0.251 1.942 -2.715 -0.1 0.5 1.8
H15 -0.757 1.266 -1.431 -1.2 -0.5 0.3
H16 1.375 -0.077 -1.786 0.0 -0.4 -0.7
H17 1.319 1.476 0.848 0.1 -0.3 -0.2
H18 2.218 -0.007 0.557 -0.6 0.5 -0.4
H19 -0.980 1.364 1.529 0.8 0.3 0.0
H20 -3.064 0.045 2.165 216.1 -114.5 -122.9
H21 -1.092 -3.471 0.509 -0.5 -1.1 0.3
H22 0.911 -2.120 -0.077 0.1 0.2 -0.4